Geometry and vibrations (calculated, isolated molecules, Å, at the energy minimum)

**Nc1ccc(CSSCS)cc1, C8H11NS3**

23
Nc1ccc(CSSCS)cc1 C8H11NS3
N 1.39 2.84 -1.03
C 1.16 1.51 -0.66
C 0.50 0.63 -1.52
C 0.32 -0.70 -1.16
C 0.78 -1.19 0.06
C 0.46 -2.58 0.49
S -0.97 -2.67 1.63
S -2.45 -1.78 0.55
C -2.27 -0.02 1.00
S -3.29 0.97 -0.09
C 1.45 -0.31 0.90
C 1.64 1.02 0.56
H 1.52 3.47 -0.26
H 0.73 3.20 -1.69
H 0.14 0.99 -2.47
H -0.21 -1.36 -1.84
H 0.25 -3.22 -0.37
H 1.27 -3.02 1.06
H -1.23 0.27 0.94
H -2.64 0.13 2.01
H -2.54 0.78 -1.18
H 1.81 -0.66 1.86
H 2.17 1.69 1.23

Vibrational wavenumbers, cm⁻¹: 37, 49, 65, 80, 145, 163, 172, 221, 250, 280, 286, 307, 374, 400, 420, 483, 527, 539, 623, 650, 670, 703, 748, 749, 778, 788, 830, 845, 855, 889, 951, 969, 977, 1033, 1088, 1142, 1157, 1158, 1198, 1223, 1230, 1264, 1310, 1342, 1358, 1451, 1466, 1474, 1559, 1630, 1657, 1675, 2698, 3056, 3086, 3122, 3161, 3168, 3168, 3184, 3190, 3568, 3670
Zero-point energy: 110.5 kcal/mol
Entropy at 298.15 K (vibrations below 60 cm^-1 counted as 60): 484.1 J/(mol K)
Rotational constants (GHz): 0.780, 0.524, 0.359

**O=C(OCc1cccs1)OCC1CC1, C10H12O3S**

26
O=C(OCc1cccs1)OCC1CC1 C10H12O3S
O -0.60 0.37 0.25
C 0.10 -0.16 -0.58
O -0.07 -1.40 -1.05
C -1.12 -2.15 -0.42
C -0.69 -2.75 0.87
C -0.80 -2.21 2.12
C -0.25 -3.05 3.13
C 0.28 -4.20 2.61
S 0.10 -4.27 0.92
O 1.16 0.36 -1.17
C 1.45 1.74 -0.84
C 0.83 2.67 -1.82
C -0.61 3.08 -1.64
C 0.49 4.06 -1.35
H -1.98 -1.49 -0.26
H -1.38 -2.91 -1.16
H -1.25 -1.25 2.30
H -0.24 -2.81 4.18
H 0.76 -5.01 3.14
H 1.10 1.94 0.17
H 2.54 1.80 -0.87
H 1.18 2.57 -2.84
H -1.20 3.23 -2.53
H -1.14 2.66 -0.80
H 0.69 4.30 -0.32
H 0.65 4.88 -2.04

Vibrational wavenumbers, cm⁻¹: 26, 34, 42, 63, 79, 113, 170, 202, 247, 276, 334, 358, 374, 441, 504, 571, 590, 647, 696, 711, 721, 764, 783, 805, 817, 852, 860, 875, 903, 925, 942, 952, 990, 1007, 1043, 1055, 1067, 1086, 1099, 1134, 1139, 1206, 1207, 1224, 1230, 1262, 1304, 1322, 1326, 1386, 1400, 1415, 1448, 1472, 1478, 1492, 1499, 1522, 1578, 1788, 3079, 3094, 3136, 3148, 3154, 3156, 3176, 3219, 3232, 3236, 3252, 3255
Zero-point energy: 130.1 kcal/mol
Entropy at 298.15 K (vibrations below 60 cm^-1 counted as 60): 489.8 J/(mol K)
Rotational constants (GHz): 1.835, 0.253, 0.245

**O=C1CC[C@H](S)C[C@H]1[N+](=O)[O-], C6H9NO3S**

20
O=C1CC[C@H](S)C[C@H]1[N+](=O)[O-] C6H9NO3S
O 1.50 1.10 1.90
C 0.71 0.88 1.02
C 0.63 1.66 -0.26
C 0.73 0.72 -1.47
C -0.29 -0.42 -1.42
S -1.96 0.29 -1.66
C -0.16 -1.19 -0.11
C -0.30 -0.26 1.09
N -0.11 -0.99 2.38
O -0.75 -0.59 3.34
O 0.69 -1.92 2.40
H -0.33 2.19 -0.28
H 1.43 2.40 -0.27
H 0.60 1.29 -2.39
H 1.72 0.28 -1.50
H -0.10 -1.10 -2.24
H -2.63 -0.86 -1.55
H 0.82 -1.66 -0.07
H -0.90 -1.98 -0.05
H -1.30 0.17 1.14

Vibrational wavenumbers, cm⁻¹: 44, 79, 98, 161, 182, 197, 226, 286, 344, 348, 422, 486, 528, 565, 646, 676, 731, 770, 798, 860, 881, 914, 953, 981, 1016, 1065, 1090, 1115, 1150, 1166, 1217, 1251, 1285, 1297, 1339, 1350, 1361, 1381, 1385, 1408, 1475, 1492, 1505, 1621, 1796, 2704, 3044, 3049, 3057, 3088, 3101, 3103, 3114, 3131
Zero-point energy: 96.3 kcal/mol
Entropy at 298.15 K (vibrations below 60 cm^-1 counted as 60): 427.1 J/(mol K)
Rotational constants (GHz): 1.562, 0.702, 0.591

**O=C1CC[C@H](S)C[C@@H]1[N+](=O)[O-], C6H9NO3S**

20
O=C1CC[C@H](S)C[C@@H]1[N+](=O)[O-] C6H9NO3S
O -1.00 -2.24 0.99
C -0.60 -1.11 0.90
C -1.46 0.12 1.06
C -1.35 1.02 -0.18
C 0.11 1.37 -0.47
S 0.28 2.52 -1.87
C 0.94 0.11 -0.68
C 0.86 -0.78 0.56
N 1.60 -2.06 0.37
O 2.16 -2.52 1.36
O 1.58 -2.57 -0.74
H -2.48 -0.20 1.24
H -1.11 0.66 1.94
H -1.77 0.51 -1.04
H -1.92 1.93 -0.02
H 0.52 1.94 0.37
H -0.22 1.68 -2.79
H 1.98 0.37 -0.88
H 0.56 -0.44 -1.54
H 1.32 -0.31 1.42

Vibrational wavenumbers, cm⁻¹: 45, 81, 100, 147, 190, 207, 234, 290, 315, 324, 422, 435, 500, 541, 652, 703, 732, 765, 805, 876, 909, 924, 928, 997, 1021, 1069, 1099, 1130, 1142, 1169, 1240, 1264, 1281, 1302, 1324, 1344, 1359, 1373, 1380, 1404, 1477, 1494, 1507, 1624, 1798, 2694, 3030, 3035, 3046, 3066, 3094, 3111, 3124, 3127
Zero-point energy: 96.1 kcal/mol
Entropy at 298.15 K (vibrations below 60 cm^-1 counted as 60): 429.3 J/(mol K)
Rotational constants (GHz): 1.642, 0.621, 0.498

**C[C@H]1CC[C@H]2CC[C@H]2CO[C@@H]1N(C)C, C12H23NO**

37
C[C@H]1CC[C@H]2CC[C@H]2CO[C@@H]1N(C)C C12H23NO
C 1.92 -0.57 -2.16
C 0.70 -1.01 -1.35
C 1.11 -1.64 -0.01
C 1.66 -0.64 1.03
C 0.83 -0.62 2.29
C 1.02 0.53 3.30
C -0.50 0.54 3.54
C -0.68 -0.27 2.23
C -1.11 0.61 1.08
O -1.21 -0.10 -0.14
C -0.24 0.18 -1.15
N -0.87 0.60 -2.38
C -1.85 -0.35 -2.90
C -1.49 1.90 -2.23
H 2.51 0.16 -1.61
H 2.56 -1.42 -2.39
H 1.61 -0.10 -3.10
H 0.17 -1.78 -1.91
H 1.86 -2.41 -0.23
H 0.25 -2.15 0.41
H 2.69 -0.89 1.29
H 1.71 0.37 0.61
H 0.93 -1.58 2.81
H 1.36 1.44 2.80
H 1.67 0.36 4.16
H -1.00 1.51 3.59
H -0.78 -0.04 4.42
H -1.37 -1.12 2.28
H -0.43 1.47 0.96
H -2.11 1.02 1.30
H 0.35 1.04 -0.82
H -1.39 -1.33 -3.06
H -2.70 -0.47 -2.22
H -2.21 0.01 -3.85
H -2.32 1.89 -1.51
H -1.88 2.23 -3.19
H -0.75 2.63 -1.89

Vibrational wavenumbers, cm⁻¹: 47, 74, 103, 120, 145, 194, 213, 214, 228, 241, 251, 258, 298, 318, 361, 403, 412, 438, 474, 494, 530, 576, 623, 657, 744, 806, 848, 869, 878, 903, 930, 949, 958, 976, 990, 1001, 1008, 1049, 1068, 1081, 1088, 1108, 1114, 1115, 1123, 1149, 1174, 1192, 1193, 1217, 1227, 1237, 1253, 1265, 1271, 1280, 1286, 1300, 1314, 1334, 1339, 1346, 1369, 1382, 1391, 1402, 1409, 1424, 1429, 1441, 1472, 1485, 1490, 1496, 1499, 1503, 1504, 1506, 1512, 1515, 1517, 1526, 2971, 2992, 2997, 3013, 3029, 3034, 3036, 3040, 3042, 3053, 3059, 3060, 3070, 3074, 3079, 3086, 3091, 3101, 3108, 3118, 3124, 3128, 3140
Zero-point energy: 213.5 kcal/mol
Entropy at 298.15 K (vibrations below 60 cm^-1 counted as 60): 491.6 J/(mol K)
Rotational constants (GHz): 1.121, 0.490, 0.392

**C[C@H]1CC[C@@H]2CC[C@H]2CO[C@@H]1N(C)C, C12H23NO**

37
C[C@H]1CC[C@@H]2CC[C@H]2CO[C@@H]1N(C)C C12H23NO
C 0.10 2.34 1.41
C 0.11 1.72 0.02
C 1.52 1.30 -0.41
C 2.28 0.31 0.47
C 1.65 -1.07 0.58
C 2.54 -2.32 0.74
C 1.57 -3.08 -0.18
C 1.07 -1.72 -0.71
C -0.40 -1.55 -1.00
O -0.77 -0.20 -1.23
C -0.93 0.59 -0.05
N -2.28 1.11 0.05
C -3.23 0.03 0.30
C -2.71 1.87 -1.11
H 0.83 3.15 1.48
H -0.89 2.73 1.65
H 0.36 1.60 2.17
H -0.19 2.48 -0.69
H 1.46 0.90 -1.42
H 2.11 2.21 -0.48
H 2.44 0.73 1.47
H 3.28 0.19 0.03
H 0.88 -1.09 1.35
H 3.51 -2.17 0.26
H 2.70 -2.71 1.75
H 1.99 -3.78 -0.90
H 0.79 -3.58 0.39
H 1.67 -1.40 -1.57
H -0.67 -2.09 -1.91
H -0.98 -1.95 -0.17
H -0.80 -0.06 0.82
H -2.93 -0.52 1.18
H -4.21 0.46 0.48
H -3.31 -0.66 -0.55
H -2.06 2.72 -1.29
H -2.75 1.27 -2.02
H -3.71 2.26 -0.91

Vibrational wavenumbers, cm⁻¹: 32, 71, 93, 134, 167, 197, 210, 229, 230, 251, 257, 267, 304, 333, 361, 407, 418, 448, 464, 481, 508, 586, 608, 642, 749, 815, 837, 852, 895, 905, 930, 939, 949, 962, 986, 1015, 1046, 1058, 1069, 1078, 1088, 1096, 1114, 1120, 1139, 1153, 1170, 1193, 1203, 1215, 1225, 1232, 1256, 1263, 1272, 1281, 1294, 1312, 1318, 1336, 1344, 1358, 1376, 1395, 1396, 1409, 1412, 1419, 1428, 1442, 1472, 1485, 1488, 1490, 1494, 1500, 1501, 1506, 1510, 1513, 1518, 1527, 2970, 2981, 2995, 3016, 3025, 3029, 3033, 3043, 3047, 3054, 3055, 3058, 3064, 3072, 3074, 3089, 3090, 3098, 3112, 3116, 3124, 3130, 3138
Zero-point energy: 213.7 kcal/mol
Entropy at 298.15 K (vibrations below 60 cm^-1 counted as 60): 489.0 J/(mol K)
Rotational constants (GHz): 1.086, 0.514, 0.408